Conformers (computed, isolated molecules, atoms numbered as in the SMILES, hydrogens last, from a machine-learned potential, ±0.004 eV)

C=C[C@H](OC/C=C\CC(C)=O)C(N)=O

{"conformer": "1", "shape": "C1-C2-C3-O4 0°; C2-C3-O4-C5 177°; C3-O4-C5-C6 108°; O4-C5-C6-C7 -119°; C6-C7-C8-C9 118°; hydrogen bond N13-H···O11 2.21 Å", "energy_above_the_lowest_ev": 0.000}
{"conformer": "2", "shape": "C1-C2-C3-O4 -135°; C2-C3-O4-C5 167°; C3-O4-C5-C6 174°; O4-C5-C6-C7 -10°; C6-C7-C8-C9 -94°; hydrogen bond N13-H···O11 1.99 Å", "energy_above_the_lowest_ev": 0.043}
{"conformer": "3", "shape": "C1-C2-C3-O4 -136°; C2-C3-O4-C5 167°; C3-O4-C5-C6 -71°; O4-C5-C6-C7 115°; C6-C7-C8-C9 -136°", "energy_above_the_lowest_ev": 0.076}
{"conformer": "4", "shape": "C1-C2-C3-O4 -112°; C2-C3-O4-C5 80°; C3-O4-C5-C6 -168°; O4-C5-C6-C7 -93°; C6-C7-C8-C9 82°; hydrogen bond N13-H···O11 2.07 Å", "energy_above_the_lowest_ev": 0.092}
{"conformer": "5", "shape": "C1-C2-C3-O4 -120°; C2-C3-O4-C5 74°; C3-O4-C5-C6 -176°; O4-C5-C6-C7 -133°; C6-C7-C8-C9 -77°", "energy_above_the_lowest_ev": 0.132}

C=C[C@H](OC/C=C\CC(C)=O)OC(C)=O

{"conformer": "1", "shape": "C1-C2-C3-O4 -9°; C2-C3-O4-C5 167°; C3-O4-C5-C6 90°; O4-C5-C6-C7 -137°; C6-C7-C8-C9 129°", "energy_above_the_lowest_ev": 0.000}
{"conformer": "2", "shape": "C1-C2-C3-O4 -9°; C2-C3-O4-C5 165°; C3-O4-C5-C6 -79°; O4-C5-C6-C7 134°; C6-C7-C8-C9 73°", "energy_above_the_lowest_ev": 0.133}
{"conformer": "3", "shape": "C1-C2-C3-O4 -8°; C2-C3-O4-C5 168°; C3-O4-C5-C6 89°; O4-C5-C6-C7 -138°; C6-C7-C8-C9 -127°", "energy_above_the_lowest_ev": 0.144}
{"conformer": "4", "shape": "C1-C2-C3-O4 -116°; C2-C3-O4-C5 91°; C3-O4-C5-C6 176°; O4-C5-C6-C7 -70°; C6-C7-C8-C9 -121°", "energy_above_the_lowest_ev": 0.176}
{"conformer": "5", "shape": "C1-C2-C3-O4 -8°; C2-C3-O4-C5 120°; C3-O4-C5-C6 175°; O4-C5-C6-C7 -98°; C6-C7-C8-C9 -109°", "energy_above_the_lowest_ev": 0.185}

C=C[C@H](OC/C=C/CC(C)=O)OC(F)(F)F

{"conformer": "1", "shape": "C1-C2-C3-O4 -127°; C2-C3-O4-C5 169°; C3-O4-C5-C6 -71°; O4-C5-C6-C7 121°; C6-C7-C8-C9 -111°", "energy_above_the_lowest_ev": 0.000}
{"conformer": "2", "shape": "C1-C2-C3-O4 -10°; C2-C3-O4-C5 169°; C3-O4-C5-C6 -75°; O4-C5-C6-C7 -12°; C6-C7-C8-C9 -113°", "energy_above_the_lowest_ev": 0.021}
{"conformer": "3", "shape": "C1-C2-C3-O4 -128°; C2-C3-O4-C5 172°; C3-O4-C5-C6 -178°; O4-C5-C6-C7 124°; C6-C7-C8-C9 -126°", "energy_above_the_lowest_ev": 0.022}
{"conformer": "4", "shape": "C1-C2-C3-O4 -11°; C2-C3-O4-C5 163°; C3-O4-C5-C6 -79°; O4-C5-C6-C7 -10°; C6-C7-C8-C9 -111°", "energy_above_the_lowest_ev": 0.036}
{"conformer": "5", "shape": "C1-C2-C3-O4 127°; C2-C3-O4-C5 169°; C3-O4-C5-C6 -174°; O4-C5-C6-C7 -124°; C6-C7-C8-C9 114°", "energy_above_the_lowest_ev": 0.042}

C=C[C@H](OC/C=C\CC(C)=O)OC(F)(F)F

{"conformer": "1", "shape": "C1-C2-C3-O4 -127°; C2-C3-O4-C5 159°; C3-O4-C5-C6 -80°; O4-C5-C6-C7 113°; C6-C7-C8-C9 -105°", "energy_above_the_lowest_ev": 0.000}
{"conformer": "2", "shape": "C1-C2-C3-O4 -9°; C2-C3-O4-C5 166°; C3-O4-C5-C6 -70°; O4-C5-C6-C7 142°; C6-C7-C8-C9 78°", "energy_above_the_lowest_ev": 0.096}
{"conformer": "3", "shape": "C1-C2-C3-O4 -126°; C2-C3-O4-C5 170°; C3-O4-C5-C6 -64°; O4-C5-C6-C7 -49°; C6-C7-C8-C9 -150°", "energy_above_the_lowest_ev": 0.104}
{"conformer": "4", "shape": "C1-C2-C3-O4 -129°; C2-C3-O4-C5 169°; C3-O4-C5-C6 174°; O4-C5-C6-C7 130°; C6-C7-C8-C9 76°", "energy_above_the_lowest_ev": 0.130}
{"conformer": "5", "shape": "C1-C2-C3-O4 -8°; C2-C3-O4-C5 170°; C3-O4-C5-C6 90°; O4-C5-C6-C7 -139°; C6-C7-C8-C9 134°", "energy_above_the_lowest_ev": 0.146}

C=C[C@H](OC/C=C/CC(C)=O)Oc1ccccc1

{"conformer": "1", "shape": "C1-C2-C3-O4 -117°; C2-C3-O4-C5 179°; C3-O4-C5-C6 -57°; O4-C5-C6-C7 114°; C6-C7-C8-C9 108°", "energy_above_the_lowest_ev": 0.000}
{"conformer": "2", "shape": "C1-C2-C3-O4 -122°; C2-C3-O4-C5 153°; C3-O4-C5-C6 51°; O4-C5-C6-C7 -118°; C6-C7-C8-C9 -135°", "energy_above_the_lowest_ev": 0.038}
{"conformer": "3", "shape": "C1-C2-C3-O4 -124°; C2-C3-O4-C5 152°; C3-O4-C5-C6 51°; O4-C5-C6-C7 -116°; C6-C7-C8-C9 -131°", "energy_above_the_lowest_ev": 0.040}
{"conformer": "4", "shape": "C1-C2-C3-O4 -118°; C2-C3-O4-C5 67°; C3-O4-C5-C6 65°; O4-C5-C6-C7 -117°; C6-C7-C8-C9 -119°", "energy_above_the_lowest_ev": 0.067}
{"conformer": "5", "shape": "C1-C2-C3-O4 -18°; C2-C3-O4-C5 -73°; C3-O4-C5-C6 155°; O4-C5-C6-C7 -3°; C6-C7-C8-C9 113°", "energy_above_the_lowest_ev": 0.072}

C=C[C@H](OC/C=C/CC(C)=O)[S@](C)=O

{"conformer": "1", "shape": "C1-C2-C3-O4 -127°; C2-C3-O4-C5 152°; C3-O4-C5-C6 -73°; O4-C5-C6-C7 -6°; C6-C7-C8-C9 -116°", "energy_above_the_lowest_ev": 0.000}
{"conformer": "2", "shape": "C1-C2-C3-O4 1°; C2-C3-O4-C5 94°; C3-O4-C5-C6 70°; O4-C5-C6-C7 -114°; C6-C7-C8-C9 -115°", "energy_above_the_lowest_ev": 0.043}
{"conformer": "3", "shape": "C1-C2-C3-O4 3°; C2-C3-O4-C5 90°; C3-O4-C5-C6 -178°; O4-C5-C6-C7 122°; C6-C7-C8-C9 115°", "energy_above_the_lowest_ev": 0.080}
{"conformer": "4", "shape": "C1-C2-C3-O4 -7°; C2-C3-O4-C5 144°; C3-O4-C5-C6 -81°; O4-C5-C6-C7 -119°; C6-C7-C8-C9 -130°", "energy_above_the_lowest_ev": 0.089}
{"conformer": "5", "shape": "C1-C2-C3-O4 -6°; C2-C3-O4-C5 146°; C3-O4-C5-C6 -81°; O4-C5-C6-C7 -119°; C6-C7-C8-C9 126°", "energy_above_the_lowest_ev": 0.090}